A relaxed molecule: computed positions (Å); atoms in the order of the SMILES, hydrogens last

**C#Cc1ccc(Cl)cc1**

Bonds of each atom but hydrogen, with their lengths:
C1: C2 1.207, H10 1.061
C2: C1 1.207, C3 1.430
C3: C2 1.430, C4 1.399, C9 1.398
C4: C3 1.399, C5 1.386, H11 1.081
C5: C4 1.386, C6 1.389, H12 1.079
C6: C5 1.389, Cl7 1.729, C8 1.389
Cl7: C6 1.729
C8: C6 1.389, C9 1.387, H13 1.079
C9: C3 1.398, C8 1.387, H14 1.081

Angles: C1–C2–C3 180°, C2–C3–C4 120°, C2–C3–C9 120°, C4–C3–C9 119°, C3–C4–C5 121°, C4–C5–C6 119°, C5–C6–Cl7 119°, C5–C6–C8 121°, Cl7–C6–C8 119°, C6–C8–C9 119°, C3–C9–C8 121°

atom  x (Å)   y (Å)   z (Å)
C1    3.298   0.093   -0.840
C2    2.129   0.059   -0.540
C3    0.744   0.020   -0.187
C4    -0.151  -0.765  -0.921
C5    -1.495  -0.804  -0.584
C6    -1.947  -0.053  0.494
Cl7   -3.623  -0.096  0.915
C8    -1.076  0.732   1.238
C9    0.267   0.766   0.895
H10   4.325   0.121   -1.104
H11   0.214   -1.343  -1.758
H12   -2.190  -1.408  -1.147
H13   -1.449  1.307   2.072
H14   0.956   1.373   1.465